Calculated conformers (gas phase, atoms numbered as in the SMILES, hydrogens last, ±0.4 kJ/mol):

**O=C1CC[C@H](c2ccccc2)C[C@H]1[N+](=O)[O-]**

conformer	shape	ΔE (kJ/mol)
1	C4-C5-C6-C7 119°; C12-C13-N14-O15 144°	0.0
2	C4-C5-C6-C7 -58°; C12-C13-N14-O15 38°	17.5
3	C4-C5-C6-C7 104°; C12-C13-N14-O15 -139°	18.2

**O=C1CC[C@H](c2ccccc2)C[C@@H]1[N+](=O)[O-]**

conformer	shape	ΔE (kJ/mol)
1	C4-C5-C6-C7 116°; C12-C13-N14-O15 -35°	0.0
2	C4-C5-C6-C7 118°; C12-C13-N14-O15 -72°	18.0
3	C4-C5-C6-C7 -53°; C12-C13-N14-O15 135°	19.5

**O=C1CCCC[C@H]1Cc1ccccc1**

conformer	shape	ΔE (kJ/mol)
1	C6-C7-C8-C9 -63°; C7-C8-C9-C10 103°	0.0
2	C6-C7-C8-C9 -163°; C7-C8-C9-C10 -97°	1.7
3	C6-C7-C8-C9 48°; C7-C8-C9-C10 -96°	3.2
4	C6-C7-C8-C9 -64°; C7-C8-C9-C10 -73°	6.5
5	C6-C7-C8-C9 179°; C7-C8-C9-C10 -110°	10.5